## Computed geometry and vibrations of O=C=NCCCO, C4H7NO2 (isolated molecules, Å, at the energy minimum)

14
O=C=NCCCO C4H7NO2
C -0.00 0.62 -1.10
H -1.38 -1.39 1.36
C 1.76 -0.76 1.14
H 0.75 2.35 -0.59
H 0.98 0.15 -1.18
H -0.33 0.88 -2.11
O 2.89 -0.44 1.15
C -0.99 -0.35 -0.48
H -0.99 -1.27 -1.07
H -1.99 0.07 -0.53
H -0.76 0.25 1.57
N 0.65 -1.22 1.14
O 0.06 1.77 -0.27
C -0.67 -0.66 0.97

Frequencies (harmonic, cm-1): 38, 55, 152, 234, 268, 280, 406, 548, 595, 652, 780, 847, 914, 987, 1069, 1096, 1124, 1211, 1254, 1296, 1323, 1390, 1399, 1459, 1460, 1480, 1517, 1538, 2319, 3020, 3048, 3062, 3082, 3104, 3134, 3860
Zero-point energy: 71.5 kcal/mol
Entropy at 298.15 K (vibrations below 60 cm^-1 counted as 60): 365.7 J/(mol K)
Rotational constants (GHz): 3.898, 1.971, 1.501